Calculated positions (Å), relaxed molecules. Atoms in the order of the SMILES, hydrogens last

CC(C)[C@@H](C=O)Cc1ccco1:

Angles: C1–C2–C3 111°, C1–C2–C4 113°, C3–C2–C4 112°, C2–C4–C5 108°, C2–C4–C7 117°, C5–C4–C7 110°, C4–C5–O6 125°, C4–C7–C8 114°, C7–C8–C9 134°, C7–C8–O12 116°, C9–C8–O12 110°, C8–C9–C10 106°, C9–C10–C11 106°, C10–C11–O12 110°, C8–O12–C11 107°

C1: at (0.335, 0.317, 1.856)
C2: at (0.933, 1.105, 0.694)
C3: at (2.206, 0.441, 0.178)
C4: at (-0.081, 1.374, -0.442)
C5: at (0.398, 2.577, -1.217)
O6: at (0.605, 2.601, -2.406)
C7: at (-0.366, 0.216, -1.398)
C8: at (-0.962, -0.972, -0.738)
C9: at (-0.613, -2.282, -0.674)
C10: at (-1.592, -2.924, 0.154)
C11: at (-2.459, -1.953, 0.528)
O12: at (-2.095, -0.756, -0.010)
H13: at (1.050, 0.273, 2.679)
H14: at (-0.577, 0.787, 2.223)
H15: at (0.097, -0.706, 1.568)
H16: at (1.206, 2.091, 1.087)
H17: at (2.008, -0.585, -0.130)
H18: at (2.959, 0.410, 0.966)
H19: at (2.629, 0.977, -0.672)
H20: at (-1.018, 1.684, 0.034)
H21: at (0.572, 3.481, -0.603)
H22: at (0.548, -0.089, -1.905)
H23: at (-1.036, 0.580, -2.179)
H24: at (0.238, -2.733, -1.153)
H25: at (-1.641, -3.962, 0.431)
H26: at (-3.345, -1.946, 1.133)

OB(O)c1ccc(Cc2ccccc2)s1:

Angles: O1–B2–O3 115°, O1–B2–C4 122°, O3–B2–C4 123°, B2–C4–C5 129°, B2–C4–S15 122°, C5–C4–S15 109°, C4–C5–C6 114°, C5–C6–C7 113°, C6–C7–C8 128°, C6–C7–S15 110°, C8–C7–S15 122°, C7–C8–C9 113°, C8–C9–C10 121°, C8–C9–C14 120°, C10–C9–C14 119°, C9–C10–C11 121°, C10–C11–C12 120°, C11–C12–C13 120°, C12–C13–C14 120°, C9–C14–C13 121°, C4–S15–C7 94°

O1: at (2.488, 4.145, 1.979)
B2: at (1.904, 2.937, 2.213)
O3: at (1.440, 2.755, 3.478)
C4: at (1.791, 1.851, 1.097)
C5: at (2.365, 1.832, -0.151)
C6: at (2.066, 0.668, -0.904)
C7: at (1.261, -0.209, -0.229)
C8: at (0.732, -1.530, -0.703)
C9: at (-0.777, -1.590, -0.738)
C10: at (-1.475, -2.512, 0.035)
C11: at (-2.866, -2.561, -0.001)
C12: at (-3.571, -1.686, -0.817)
C13: at (-2.880, -0.759, -1.593)
C14: at (-1.494, -0.711, -1.551)
S15: at (0.869, 0.411, 1.322)
H16: at (2.767, 4.259, 1.072)
H17: at (1.066, 1.888, 3.636)
H18: at (2.997, 2.627, -0.525)
H19: at (2.431, 0.475, -1.903)
H20: at (1.109, -2.334, -0.068)
H21: at (1.133, -1.703, -1.704)
H22: at (-0.928, -3.196, 0.671)
H23: at (-3.395, -3.282, 0.605)
H24: at (-4.651, -1.723, -0.848)
H25: at (-3.424, -0.074, -2.229)
H26: at (-0.960, 0.019, -2.147)

O=[N+]([O-])C/C(O)=C\Br:

Angles: O1–N2–O3 125°, O1–N2–C4 118°, O3–N2–C4 117°, N2–C4–C5 111°, C4–C5–O6 117°, C4–C5–C7 124°, O6–C5–C7 119°, C5–C7–Br8 124°

O1: at (-2.285, -1.312, -0.457)
N2: at (-1.459, -0.496, -0.807)
O3: at (-1.162, -0.248, -1.975)
C4: at (-0.753, 0.300, 0.254)
C5: at (0.729, 0.259, 0.061)
O6: at (1.216, 0.780, -1.096)
C7: at (1.593, -0.171, 0.983)
Br8: at (1.101, -0.817, 2.674)
H9: at (-1.059, -0.115, 1.205)
H10: at (-1.123, 1.318, 0.133)
H11: at (0.548, 0.639, -1.781)
H12: at (2.656, -0.136, 0.806)

COC(=O)C/C=C/C=O:

Angles: C1–O2–C3 114°, O2–C3–O4 124°, O2–C3–C5 111°, O4–C3–C5 125°, C3–C5–C6 112°, C5–C6–C7 124°, C6–C7–C8 120°, C7–C8–O9 124°

C1: at (2.251, 1.145, 2.375)
O2: at (1.508, 0.081, 1.766)
C3: at (0.971, 0.388, 0.579)
O4: at (1.074, 1.465, 0.052)
C5: at (0.258, -0.805, -0.012)
C6: at (-0.671, -0.418, -1.113)
C7: at (-1.918, -0.881, -1.241)
C8: at (-2.753, -0.461, -2.371)
O9: at (-3.884, -0.853, -2.559)
H10: at (1.611, 2.010, 2.528)
H11: at (2.600, 0.751, 3.322)
H12: at (3.088, 1.428, 1.742)
H13: at (-0.252, -1.355, 0.776)
H14: at (1.041, -1.464, -0.400)
H15: at (-0.289, 0.285, -1.844)
H16: at (-2.358, -1.573, -0.534)
H17: at (-2.277, 0.256, -3.065)